Conformers of O=C1[C@H](CCO)CC[C@@H]1CO, calculated (gas phase, atoms numbered as in the SMILES, hydrogens last, from a machine-learned potential, ±0.4 kJ/mol)

| conformer | shape | energy above the lowest (kJ/mol) |
| --- | --- | --- |
| 1 | C2-C3-C4-C5 -69°; C3-C4-C5-O6 53°; C4-C5-O6-H17 45°; C8-C9-C10-O11 -48°; C9-C10-O11-H25 -70°; hydrogen bond O6-H···O1 2.28 Å; hydrogen bond O11-H···O6 1.91 Å | 0.00 |
| 2 | C2-C3-C4-C5 -66°; C3-C4-C5-O6 55°; C4-C5-O6-H17 55°; C8-C9-C10-O11 177°; C9-C10-O11-H25 55°; hydrogen bond O11-H···O1 2.10 Å | 8.14 |
| 3 | C2-C3-C4-C5 -61°; C3-C4-C5-O6 61°; C4-C5-O6-H17 46°; C8-C9-C10-O11 -42°; C9-C10-O11-H25 -48°; hydrogen bond O11-H···O6 1.93 Å | 9.93 |
| 4 | C2-C3-C4-C5 71°; C3-C4-C5-O6 -81°; C4-C5-O6-H17 46°; C8-C9-C10-O11 -58°; C9-C10-O11-H25 -88°; hydrogen bond O6-H···O1 1.86 Å | 15.49 |
| 5 | C2-C3-C4-C5 -35°; C3-C4-C5-O6 -53°; C4-C5-O6-H17 -172°; C8-C9-C10-O11 -45°; C9-C10-O11-H25 -58°; hydrogen bond O11-H···O6 1.92 Å | 15.59 |